## Geometry, computed (gas phase, Å, at the energy minimum)

### CC(=O)CCCC1CCC1, C9H16O

Rotational constants (GHz): 3.226, 0.541, 0.520

26
CC(=O)CCCC1CCC1
H 2.4421 0.9057 -1.4872
H 3.0029 3.0492 -0.3356
H 1.6289 3.8390 -1.1282
H -2.0809 -3.8705 1.7517
H -0.2676 -0.4281 -1.7032
C -1.2774 -0.0328 0.1575
C -1.7114 -1.4599 0.4449
H -0.8322 -4.1890 0.5616
C 1.7489 1.7250 -1.6819
H 1.4243 1.5949 0.9553
C -0.0494 0.0464 -0.7405
H 1.7330 1.9323 -2.7500
C -0.7747 -2.2133 1.3671
H -2.6952 -1.4834 0.9242
C 0.9531 2.2696 0.2389
H -0.3950 -4.1086 2.2837
C 1.9935 2.9012 -0.7116
H 0.7699 -0.5134 -0.2831
H -1.8222 -2.0353 -0.4790
C -1.0330 -3.6915 1.5111
O 0.1205 -1.6613 1.9683
H -1.0634 0.4672 1.1034
C 0.4026 1.4712 -0.9671
H -2.1035 0.5051 -0.3129
H 0.2745 2.9340 0.7698
H -0.3882 2.0464 -1.4569

### CC(=O)CCC[C@@H]1CO1, C7H12O2

Rotational constants (GHz): 2.376, 1.192, 0.982

21
CC(=O)CCC[C@@H]1CO1
C -1.6976 0.4803 0.1429
H 2.5261 0.0027 -0.4069
H 0.1198 1.5630 -0.1178
C -1.9809 1.2080 1.4276
C 2.0082 -1.3696 1.2117
C -0.6310 1.0838 -0.7470
H -0.0465 -1.6797 -0.4623
C 1.7306 -0.6240 -0.0132
H -1.1241 1.0684 2.0884
H -2.0838 2.2782 1.2485
O -2.2904 -0.5299 -0.1708
H -0.7749 -0.3223 -2.3599
H 2.9825 -1.3024 1.6771
C -0.0027 0.0807 -1.7057
H 1.1698 -1.7251 -1.7336
H -1.1191 1.8865 -1.3088
H 0.7175 0.6041 -2.3385
O 1.2376 -0.1642 1.2578
C 0.6920 -1.0792 -0.9933
H 1.4447 -2.2730 1.4086
H -2.8776 0.8136 1.8950

### CC(=O)CCCCCl, C6H11ClO

Rotational constants (GHz): 3.124, 0.812, 0.755

19
CC(=O)CCCCCl
H -0.7623 -1.9792 -0.1181
H 1.7760 0.6372 2.1378
C -0.3564 -0.9629 -0.1026
H -2.4886 -1.0705 -1.8826
H 0.3698 1.3933 1.4015
H -0.2059 -0.8572 2.0297
H 1.3264 1.0958 -0.8490
C 1.9388 1.0154 0.0454
H -3.1085 0.5749 -1.5818
Cl 3.2143 -0.1867 -0.3339
H -1.5361 0.3173 -2.3729
C -2.2218 -0.0499 -1.6081
C 1.1278 0.6211 1.2609
H 0.2717 -0.8972 -0.9951
H 1.2085 -1.5257 1.2313
O -1.9179 0.6881 0.6334
C -1.5361 -0.0296 -0.2659
H 2.4492 1.9606 0.2022
C 0.4510 -0.7446 1.1678

### CC(=O)CCCS(C)(=O)=O, C6H12O3S

Rotational constants (GHz): 1.921, 0.830, 0.767

22
CC(=O)CCCS(C)(=O)=O
C 1.1243 -0.3125 -1.4349
H 0.3612 -1.8530 0.6259
H -1.0356 -0.2550 -1.5434
H -0.6914 1.9211 -0.5860
H 0.5353 3.1591 -0.1961
C -0.2486 -0.9565 -1.2659
O 2.7938 1.5603 -0.7942
H -1.8133 -0.1150 3.0596
H 0.4136 2.5524 -1.8681
H -1.2200 -2.3485 0.0622
H -0.1000 -0.5295 2.8076
O -1.9009 0.4139 0.5871
H -1.3184 -1.8011 2.7389
C 0.3014 2.2978 -0.8178
O 1.2884 0.6882 0.9718
C -0.5409 -1.4932 0.1312
C -1.1256 -0.7521 2.5131
H 1.2812 0.0310 -2.4571
H 1.9280 -1.0107 -1.1917
H -0.2907 -1.7746 -1.9848
C -1.2450 -0.5014 1.0391
S 1.5031 1.0792 -0.3965

### CC(=O)CCCc1ccccc1, C11H14O

Rotational constants (GHz): 1.636, 0.593, 0.508

26
CC(=O)CCCc1ccccc1
H -0.2346 4.2840 0.5608
C 0.9855 2.9546 -0.6065
C 0.1474 3.2786 0.4563
H 2.7149 -0.7249 -0.1955
H -2.9128 -2.5828 1.3317
H -0.9656 -0.4374 -1.0018
C 0.9298 -1.4872 -1.1126
H 1.2073 -1.0441 -2.0710
O -0.4429 -2.8921 0.9135
C 0.3093 1.0092 1.2507
C -0.1883 2.3021 1.3864
C 1.1476 0.6712 0.1890
H 1.2754 -2.5210 -1.1189
C -0.5858 -1.4621 -0.9956
H 1.5078 -1.2869 0.9494
H -1.0430 -1.9532 -1.8605
C -1.1288 -2.1632 0.2295
H 0.0526 0.2515 1.9812
H 2.1341 1.4186 -1.5641
H -0.8331 2.5462 2.2193
H -3.1959 -2.0153 -0.3382
H -2.6844 -0.8741 0.8929
H 1.2580 3.7098 -1.3304
C 1.6449 -0.7380 0.0191
C 1.4782 1.6620 -0.7372
C -2.5777 -1.9055 0.5525